Geometry, calculated (isolated molecules, Å, at the energy minimum)

18
C7H7F3S
S -0.101 -0.573 2.053
C 1.366 -0.344 -0.852
H -2.155 1.509 -0.037
F 1.369 0.046 -3.166
H 1.553 -1.805 -2.469
C -1.945 1.193 2.147
F -0.539 -1.712 -0.992
C 1.849 -0.792 -2.205
H -2.686 1.881 2.521
C -0.145 -0.389 -0.751
H -0.596 0.217 -1.536
C -1.175 0.405 2.953
F 3.204 -0.717 -2.251
H 1.807 -0.991 -0.094
H -1.185 0.342 4.028
C -1.659 0.992 0.771
C -0.678 0.063 0.562
H 1.716 0.674 -0.683
SMILES: FC(F)C[C@@H](F)c1cccs1

17
C7H7F2N
H -0.486 3.101 -1.375
C -0.261 0.118 0.208
C -1.577 0.079 -1.794
H -2.190 -0.454 -2.509
N -1.386 1.378 -2.040
H -0.300 -1.308 1.820
C 1.656 -1.248 1.038
C -1.044 -0.589 -0.699
F 1.411 -2.293 0.206
H 0.538 2.075 0.632
C 0.364 -0.554 1.397
C -0.056 1.471 -0.042
F 2.224 -1.759 2.161
H 2.385 -0.599 0.554
H -1.234 -1.643 -0.561
H 0.590 0.177 2.173
C -0.633 2.049 -1.167
SMILES: FC(F)Cc1ccncc1

12
C3H4F4S
H -0.481 1.271 -0.309
C 0.368 0.416 1.431
S -0.254 -0.824 -2.467
F 1.103 -0.638 1.812
F -0.796 0.344 2.073
H -0.894 0.343 -2.605
F 0.995 1.516 1.867
C 0.213 0.467 -0.070
F -1.539 -1.105 -0.192
C -0.273 -0.836 -0.672
H 0.370 -1.666 -0.382
H 1.188 0.711 -0.486
SMILES: F[C@@H](S)CC(F)(F)F

24
C9H13FSi
H -1.928 -1.707 0.081
C 1.475 -1.165 -0.295
F 1.839 -1.744 0.940
H 0.066 0.277 2.359
C -1.293 2.988 0.843
H -0.700 -1.745 1.337
H 2.784 -3.067 -1.805
C -1.111 0.205 0.570
H -2.474 2.923 -0.950
C -0.493 0.858 1.636
H -0.183 -1.192 -1.621
H -0.098 2.729 2.607
C 0.086 -1.644 -0.662
H -1.366 4.061 0.949
C -0.972 -1.282 0.389
C -1.915 2.348 -0.225
C -1.822 0.967 -0.358
Si 2.806 -1.612 -1.562
C -0.583 2.239 1.773
H 4.130 -1.203 -1.063
H 0.103 -2.726 -0.805
H 2.505 -0.898 -2.820
H -2.312 0.473 -1.188
H 1.458 -0.084 -0.130
SMILES: F[C@@H]([SiH3])CCc1ccccc1